Electron affinities of radicals, calculated (gas phase, 298.15 K, ±1.9 kJ/mol):

radical: anion; electron affinity (kJ/mol)
[NH]C1CC1Cl: [NH-]C1CC1Cl; 118.3
NCC1C[C]1C(N)=O: NCC1C[C-]1C(N)=O; 161.7
[NH]C(=O)C1CC1CN: [NH-]C(=O)C1CC1CN; 284.0
[NH]CC1CC1c1ccc(N)cc1: [NH-]CC1CC1c1ccc(N)cc1; 91.2
[NH]c1ccc(C2CC2CN)cc1: [NH-]c1ccc(C2CC2CN)cc1; 161.2